Deprotonation enthalpies, calculated (gas phase, 298.15 K, ±0.5 kcal/mol)

CCC(Cl)C(=O)O

ion formed: atom, deprotonation enthalpy (kcal/mol)
CCC(Cl)C(=O)[O-]: O, 335.6
CC[C-](Cl)C(=O)O: C, 359.4

O=C(O)C1CC(C(F)(F)F)CO1

O=C([O-])C1CC(C(F)(F)F)CO1: O, 333.2
O=C(O)[C-]1CC(C(F)(F)F)CO1: C, 363.3